# Computed tautomeric equilibria (gas phase, 298.15 K, machine-learned potential, ±0.6 kcal/mol)

tautomer A: tautomer B; ΔH (A to B) (kcal/mol); ΔG (A to B) (kcal/mol); B at equilibrium (%)
CC(CC(=O)O)OC(=O)CS(C)(=O)=O: CC(CC(=O)O)OC(O)=CS(C)(=O)=O; 16.1; 16.3; <1
CC(CC(=O)O)OC(=O)CS(C)(=O)=O: CC(C=C(O)O)OC(=O)CS(C)(=O)=O; 21.2; 21.8; <1
CC(CC(=O)O)OC(=O)CS(C)(=O)=O: CC(C=C(O)O)OC(O)=CS(C)(=O)=O; 40.7; 40.6; <1
CC(C)c1cccc(NC(=O)C[N+](=O)[O-])c1: CC(C)c1cccc(NC(O)=C=[N+]([O-])O)c1; 52.9; 53.0; <1
CC(C)c1cccc(NC(=O)C[N+](=O)[O-])c1: CC(C)c1cccc(NC(=O)C=[N+]([O-])O)c1; 7.1; 7.3; <1
CC(C)c1cccc(NC(=O)C[N+](=O)[O-])c1: CC(C)c1cccc(N=C(O)C=[N+]([O-])O)c1; 18.9; 19.3; <1
CC(C)c1cccc(NC(=O)C[N+](=O)[O-])c1: CC(C)c1cccc(NC(O)=C[N+](=O)[O-])c1; 8.8; 9.7; <1
CC(=O)OC1CC(=O)N(Cl)C1: C=C(O)OC1C=C(O)N(Cl)C1; 46.5; 47.0; <1
CC(=O)OC1CC(=O)N(Cl)C1: CC(=O)OC1C=C(O)N(Cl)C1; 20.1; 20.2; <1
CC(=O)OC1CC(=O)N(Cl)C1: C=C(O)OC1CC(=O)N(Cl)C1; 27.2; 27.7; <1